# Calculated geometry of COCC(=O)[C@@H](O)[S@](C)=O, C5H10O4S (isolated molecules, Å, at the energy minimum)

20
C5H10O4S
C 0.37 1.86 -2.08
O -0.06 0.55 -1.74
C 1.02 -0.30 -1.48
C 0.56 -1.42 -0.58
O 1.03 -2.54 -0.62
C -0.49 -1.10 0.46
O -0.94 -2.26 1.08
S 0.33 -0.06 1.78
C -1.21 0.31 2.62
O 0.80 1.20 1.16
H -0.52 2.44 -2.28
H 1.00 1.85 -2.97
H 0.91 2.30 -1.24
H 1.44 -0.74 -2.40
H 1.82 0.23 -0.94
H -1.30 -0.51 0.05
H -0.31 -2.95 0.84
H -1.69 -0.63 2.88
H -0.95 0.87 3.51
H -1.82 0.91 1.95

Rotational constants (GHz): 1.390, 0.995, 0.694